**Enthalpies of isomers of C6H10OS (calculated, isolated molecules, 298.15 K, from a machine-learned potential, ±0.8 kJ/mol)**

{"isomer": "C=C[C@H]1CO[C@H](S)C1", "relative_enthalpy_kj_per_mol": 1}
{"isomer": "C=C[C@H]1CO[C@@H](S)C1", "relative_enthalpy_kj_per_mol": 0}